# Computed bond dissociation enthalpy by substituent (gas phase, 298.15 K, from a machine-learned potential, ±0.5 kcal/mol)

| substituent | molecule | product | bond dissociation enthalpy (kcal/mol) |
| --- | --- | --- | --- |
| formyl | O=CCOC(=O)OCCl | O=C[CH]OC(=O)OCCl + [H] | 90.4 |
| carboxy | O=C(O)COC(=O)OCCl | O=C(O)[CH]OC(=O)OCCl + [H] | 93.4 |
| mercapto | O=C(OCS)OCCl | O=C(O[CH]S)OCCl + [H] | 97.6 |
| cyanomethyl | N#CCCOC(=O)OCCl | N#CC[CH]OC(=O)OCCl + [H] | 100.0 |
| H | COC(=O)OCCl | [CH2]OC(=O)OCCl + [H] | 100.4 |